## Enthalpies of isomers (computed, isolated molecules, 298.15 K)

### C6H9NO4Si (±0.9 kJ/mol)

isomer: relative enthalpy (kJ/mol)
CC(=O)O[C@H]1C(=O)NC(=O)[C@@H]1[SiH3]: 3.8
CC(=O)O[C@H]1C(=O)NC(=O)[C@H]1[SiH3]: 0.0

### C11H12O2S (±1 kJ/mol)

O=C(S)/C=C\[C@H](O)Cc1ccccc1: 1.7
O=C(S)/C=C/[C@H](O)Cc1ccccc1: 0.0

### C9H15F3N2 (±3 kJ/mol)

N[C@H]1CCN[C@H]2CC[C@H](C(F)(F)F)[C@@H]12: 9.1
C[C@]1(NC(F)(F)F)C[C@@H]2CCC[C@@H]2N1: 0.0